Distorted molecules: computed positions (nm) and forces (kJ/mol/nm, ±9); atoms in the order of the SMILES, hydrogens last

C/C(S)=C/[SiH3]:

Energy above the relaxed shape: 95.9 kJ/mol

13
positions, forces
C 0.1423 0.1115 -0.1250 -3034 3188 2072
C 0.0577 0.0380 -0.0176 -824 -1377 -118
S 0.1554 -0.0096 0.1303 831 1827 -1687
C -0.0755 0.0001 -0.0342 3230 316 1383
Si -0.1732 -0.1076 0.0803 -1813 1042 -2687
H 0.0608 0.1581 -0.1984 2204 -1424 800
H 0.1785 0.2061 -0.0694 -272 -1159 -821
H 0.2316 0.0615 -0.1537 171 -621 -850
H 0.0795 -0.0990 0.1804 -1252 -1255 560
H -0.1133 0.0311 -0.1265 -786 332 -1320
H -0.1085 -0.2230 0.1163 1274 -1884 656
H -0.2092 -0.0352 0.1954 -494 624 1193
H -0.2957 -0.1523 -0.0048 763 393 819

C=CCNC(=O)C(N)N:

Energy above the relaxed shape: 603.1 kJ/mol

20
positions, forces
C -0.2589 0.1040 0.2450 287 -2010 -746
C -0.1303 0.0800 0.2072 -1883 2788 -1805
C -0.0832 -0.0505 0.1578 8817 6887 1072
N -0.0325 -0.0634 0.0258 -3514 1120 -3111
C 0.0976 -0.0603 -0.0076 -5199 1440 -6113
O 0.1814 -0.0540 0.0675 7041 -145 5641
C 0.1251 -0.0382 -0.1800 8646 -9656 10449
N 0.0197 0.0060 -0.2197 -10138 -3893 -9660
N 0.2497 0.0203 -0.1785 139 1610 -7728
H -0.3290 0.0179 0.2477 596 455 192
H -0.3104 0.1965 0.2558 393 797 389
H -0.0680 0.1695 0.1771 -419 -1105 770
H -0.1351 -0.1207 0.1794 -6761 -8037 2412
H 0.0067 -0.0615 0.2325 -849 -414 -1547
H -0.1031 -0.0334 -0.0548 2281 -1056 2122
H 0.1402 -0.1551 -0.1873 -788 1643 -896
H 0.0136 -0.0423 -0.3303 -749 2147 3198
H 0.0211 0.0946 -0.2349 -203 7143 -1021
H 0.2919 -0.0010 -0.0970 2438 -1083 2697
H 0.2924 -0.0164 -0.2780 -136 1369 3683